## Computed electron affinities of radicals (gas phase, 298.15 K, machine-learned potential, ±0.5 kcal/mol)

| radical | anion | electron affinity (kcal/mol) |
| --- | --- | --- |
| [O]C(=O)c1c[nH]c(Cl)n1 | O=C([O-])c1c[nH]c(Cl)n1 | 81.8 |
| O=C(O)C1=C[N]C(Cl)=N1 | O=C(O)c1c[n-]c(Cl)n1 | 87.9 |